# Geometry, calculated (gas phase, Å, at the energy minimum)

54
C19H33NO
H -3.936 2.799 0.859
H 2.168 2.541 1.963
H -0.835 -1.707 0.756
H 2.764 -3.116 -1.398
C -0.303 0.198 0.035
C 0.146 -1.940 -1.192
H -2.901 0.692 0.651
H 1.877 1.016 1.138
C -2.219 4.080 0.831
C -0.462 -3.394 -3.181
H -1.793 -2.102 -2.088
C 2.784 -2.542 -2.327
H -0.297 5.013 1.104
H 0.931 1.706 3.961
H -2.952 2.677 2.307
H 2.234 0.609 3.546
H 3.842 -2.385 -2.551
H -1.325 5.049 2.535
C -2.235 1.557 0.583
H 0.064 -0.575 4.048
H -1.916 4.004 -0.216
C -0.865 1.088 1.120
H 1.955 -2.731 -4.311
H 2.493 -0.504 -2.945
O 0.765 -1.133 -2.177
H 0.687 -0.917 2.444
C 2.178 -1.156 -2.131
C 2.149 -3.372 -3.446
H 2.895 -4.102 -3.766
H -1.526 1.059 3.148
C 0.869 -4.157 -3.109
H -2.130 1.768 -0.486
H -0.379 -2.620 -3.945
C 1.458 1.715 1.865
H 2.538 -0.719 -1.191
C -2.906 2.773 1.222
C -1.008 4.423 1.700
H -1.743 -0.475 2.323
C -0.378 -1.129 -0.041
H 0.981 -4.630 -2.127
H 0.880 -2.646 -0.790
H 0.344 3.530 2.906
H -1.289 -3.521 -1.183
H 0.315 2.732 0.356
H 0.155 0.718 -0.803
C -0.942 -2.753 -1.880
H -2.923 4.912 0.883
C 0.260 -0.132 3.070
C 1.275 0.999 3.202
H -1.241 -4.080 -3.517
C -1.051 0.360 2.457
N -0.394 3.238 2.282
H 0.812 -4.978 -3.825
C 0.131 2.259 1.332
SMILES: C(=C\[C@]12CCCCN[C@H]1CCCC2)/[C@H]1CCCCCCO1